Bonds broken and formed, calculated (gas phase, 298.15 K, bond dissociation enthalpies in kJ/mol, ±3 kJ/mol)

CN(C)c1cccc(S(=O)(=O)NCCO)c1 + chloromethane (CCl) → ethanol (CCO) + CN(C)c1cccc(S(=O)(=O)NCCl)c1: ΔH 3 kJ/mol
  broken: C-C in CN(C)c1cccc(S(=O)(=O)NCCO)c1 354, C-Cl in chloromethane (CCl) 350
  formed: C-C in ethanol (CCO) 364, C-Cl in CN(C)c1cccc(S(=O)(=O)NCCl)c1 337